Conformers (computed, isolated molecules, atoms numbered as in the SMILES, hydrogens last, machine-learned potential, ±0.1 kcal/mol)

O[C@@H](C1CCOCC1)[C@H]1CCCC[C@@H]2OCCCC[C@@H]2O1

conformer  shape                                                                                                        energy above the lowest (kcal/mol)
1          H22-O1-C2-C3 -55°; O1-C2-C3-C4 -56°; O1-C2-C9-C10 64°; C2 on C3 equatorial                                   0.00
2          H22-O1-C2-C3 52°; O1-C2-C3-C4 173°; O1-C2-C9-C10 41°; C2 on C3 equatorial                                    3.03
3          H22-O1-C2-C3 -94°; O1-C2-C3-C4 69°; O1-C2-C9-C10 176°; C2 on C3 equatorial; hydrogen bond O1-H···O21 2.10 Å  3.55
4          H22-O1-C2-C3 74°; O1-C2-C3-C4 67°; O1-C2-C9-C10 -35°; C2 on C3 equatorial                                    4.51
5          H22-O1-C2-C3 66°; O1-C2-C3-C4 -62°; O1-C2-C9-C10 69°; C2 on C3 equatorial                                    4.87

B(CC1CC1)C1CC1

conformer  shape                                                  energy above the lowest (kcal/mol)
1          C6-B1-C2-C3 178°; B1-C2-C3-C4 36°; C2-B1-C6-C7 147°    0.00
2          C6-B1-C2-C3 163°; B1-C2-C3-C4 -90°; C2-B1-C6-C7 148°   0.04
3          C6-B1-C2-C3 130°; B1-C2-C3-C4 -157°; C2-B1-C6-C7 156°  0.30
4          C6-B1-C2-C3 -126°; B1-C2-C3-C4 154°; C2-B1-C6-C7 139°  0.33
5          C6-B1-C2-C3 137°; B1-C2-C3-C4 -89°; C2-B1-C6-C7 -42°   0.36

CCC/N=C\Oc1ccccc1

conformer  shape                                                                     energy above the lowest (kcal/mol)
1          C1-C2-C3-N4 -65°; C2-C3-N4-C5 164°; N4-C5-O6-C7 -167°; C5-O6-C7-C8 -137°  0.00
2          C1-C2-C3-N4 -65°; C2-C3-N4-C5 124°; N4-C5-O6-C7 -162°; C5-O6-C7-C8 42°    0.07
3          C1-C2-C3-N4 -179°; C2-C3-N4-C5 -176°; N4-C5-O6-C7 171°; C5-O6-C7-C8 -45°  0.29
4          C1-C2-C3-N4 -61°; C2-C3-N4-C5 -92°; N4-C5-O6-C7 169°; C5-O6-C7-C8 -44°    0.70
5          C1-C2-C3-N4 -64°; C2-C3-N4-C5 170°; N4-C5-O6-C7 -178°; C5-O6-C7-C8 90°    0.83